## Effects of one substituent, computed (gas phase, 298.15 K, machine-learned potential, ±2 kJ/mol)

### Bond dissociation enthalpy

substituent	molecule	product	bond dissociation enthalpy (kJ/mol)
isopropyl	CC(C)c1c[nH]c(C=O)n1	CC(C)c1[c][nH]c(C=O)n1 + [H]	502.9
aminomethyl	NCc1c[nH]c(C=O)n1	NCc1[c][nH]c(C=O)n1 + [H]	503.3
cyclopropyl	O=Cc1nc(C2CC2)c[nH]1	O=Cc1nc(C2CC2)[c][nH]1 + [H]	503.7
benzyl	O=Cc1nc(Cc2ccccc2)c[nH]1	O=Cc1nc(Cc2ccccc2)[c][nH]1 + [H]	505.3
methylthio	CSc1c[nH]c(C=O)n1	CSc1[c][nH]c(C=O)n1 + [H]	507.1
acetyl	CC(=O)c1c[nH]c(C=O)n1	CC(=O)c1[c][nH]c(C=O)n1 + [H]	509.3
cyano	N#Cc1c[nH]c(C=O)n1	N#Cc1[c][nH]c(C=O)n1 + [H]	509.9
carboxy	O=Cc1nc(C(=O)O)c[nH]1	O=Cc1nc(C(=O)O)[c][nH]1 + [H]	513.0

substituent	molecule	product	bond dissociation enthalpy (kJ/mol)
acetoxy	CC(=O)OCC(O)CC1CC1	CC(=O)OC[CH]O + [CH2]C1CC1	335.4
nitro	O=[N+]([O-])CC(O)CC1CC1	O=[N+]([O-])C[CH]O + [CH2]C1CC1	348.9
acetyl	CC(=O)CC(O)CC1CC1	CC(=O)C[CH]O + [CH2]C1CC1	350.4
cyclopropyl	OC(CC1CC1)CC1CC1	O[CH]CC1CC1 + [CH2]C1CC1	350.7
methoxycarbonyl	COC(=O)CC(O)CC1CC1	COC(=O)C[CH]O + [CH2]C1CC1	351.4
formyl	O=CCC(O)CC1CC1	O=CC[CH]O + [CH2]C1CC1	351.9
methoxy	COCC(O)CC1CC1	COC[CH]O + [CH2]C1CC1	352.1
isopropyl	CC(C)CC(O)CC1CC1	CC(C)C[CH]O + [CH2]C1CC1	353.0

### Deprotonation enthalpy

substituent	molecule	product	deprotonation enthalpy (kJ/mol)
carboxy	CSCOC(=O)C(O)C(=O)O	CSCOC(=O)[C-](O)C(=O)O	1388.7
cyano	CSCOC(=O)C(O)C#N	CSCOC(=O)[C-](O)C#N	1408.0
mercapto	CSCOC(=O)C(O)S	CSCOC(=O)[C-](O)S	1490.6
hydroxymethyl	CSCOC(=O)C(O)CO	CSCOC(=O)[C-](O)CO	1499.1
ethyl	CCC(O)C(=O)OCSC	CC[C-](O)C(=O)OCSC	1518.7
dimethylamino	CSCOC(=O)C(O)N(C)C	CSCOC(=O)[C-](O)N(C)C	1527.8
amino	CSCOC(=O)C(N)O	CSCOC(=O)[C-](N)O	1536.4
methoxy	COC(O)C(=O)OCSC	CO[C-](O)C(=O)OCSC	1540.5